**Reaction energies (computed, isolated molecules, 298.15 K, from a machine-learned potential, ±3 kJ/mol)**

| reaction | reaction enthalpy (kJ/mol) | Gibbs energy of reaction (kJ/mol) |
| --- | --- | --- |
| Sc1ccc(-c2ccccc2)nn1 + chlorine (ClCl) -> Sc1nnc(-c2ccccc2)cc1Cl + hydrogen chloride (Cl) | -119 | -116 |
| Sc1ccc(-c2ccccc2)nn1 + chlorine (ClCl) -> Sc1cc(Cl)c(-c2ccccc2)nn1 + hydrogen chloride (Cl) | -108 | -106 |
| Sc1ccc(-c2ccccc2)nn1 + nitric acid (O[N+](=O)[O-]) -> O=[N+]([O-])c1cc(-c2ccccc2)nnc1S + water (O) | -104 | -95 |
| Sc1ccc(-c2ccccc2)nn1 + nitric acid (O[N+](=O)[O-]) -> O=[N+]([O-])c1cccc(-c2ccc(S)nn2)c1 + water (O) | -127 | -121 |
| CC(C)(C)C1CCC(O)C1=O + hydrogen ([H][H]) -> CC(C)(C)C1CCC(O)C1O | -54 | -16 |
| CC(C)(C)C1CCC(O)C1=O + hydroxylamine (NO) -> CC(C)(C)C1CCC(O)C1=NO + water (O) | -38 | -31 |
| CC(C)(C)C1CCC(O)C1=O -> CC(C)(C)C1CC=CC1=O + water (O) | 25 | -23 |
| CC(C)(C)C1CCC(O)C1=O + chlorine (ClCl) -> CC(C)(C)C1C(=O)C(O)CC1Cl + hydrogen chloride (Cl) | -123 | -120 |
| N#CCNc1ccccc1 + water (O) -> NC(=O)CNc1ccccc1 | -92 | -44 |
| N#CCNc1ccccc1 + nitric acid (O[N+](=O)[O-]) -> N#CCNc1cccc([N+](=O)[O-])c1 + water (O) | -127 | -120 |
| N#CCNc1ccccc1 + methane (C) -> hydrogen cyanide (C#N) + CCNc1ccccc1 | 25 | 23 |
| N#CCNc1ccccc1 + nitric acid (O[N+](=O)[O-]) -> N#CCNc1ccccc1[N+](=O)[O-] + water (O) | -131 | -124 |
| c1ccc(CCCC2CS2)cc1 + nitric acid (O[N+](=O)[O-]) -> O=[N+]([O-])c1cccc(CCCC2CS2)c1 + water (O) | -129 | -122 |
| c1ccc(CCCC2CS2)cc1 + methane (C) -> CCCC1CS1 + toluene (Cc1ccccc1) | 13 | -1 |
| c1ccc(CCCC2CS2)cc1 + methane (C) -> CCC1CS1 + ethylbenzene (CCc1ccccc1) | 13 | 2 |
| c1ccc(CCCC2CS2)cc1 + chlorine (ClCl) -> Clc1ccccc1CCCC1CS1 + hydrogen chloride (Cl) | -126 | -123 |
| CC(C)(C)C1CCCC(Br)C1 + hydrogen chloride (Cl) -> CC(C)(C)C1CCCC(Cl)C1 + hydrogen bromide (Br) | 8 | 8 |
| CC(C)(C)C1CCCC(Br)C1 -> CC(C)(C)C1C=CCCC1 + hydrogen bromide (Br) | 76 | 30 |
| CC(C)(C)C1CCCC(Br)C1 -> CC(C)(C)C1CC=CCC1 + hydrogen bromide (Br) | 76 | 30 |
| CC(C)(C)C1CCCC(Br)C1 + ammonia (N) -> CC(C)(C)C1CCCC(N)C1 + hydrogen bromide (Br) | 25 | 27 |
| N#CPCC(F)(F)F + methane (C) -> CCPC#N + fluoroform (FC(F)F) | 21 | 14 |
| N#CPCC(F)(F)F + water (O) -> NC(=O)PCC(F)(F)F | -69 | -21 |
| N#CPCC(F)(F)F + chlorine (ClCl) -> N#CPC(Cl)C(F)(F)F + hydrogen chloride (Cl) | -90 | -87 |
| N#CPCC(F)(F)F + methane (C) -> CC(F)(F)F + CPC#N | -14 | -19 |